## Calculated reaction enthalpies from bond strengths (gas phase, 298.15 K, bond dissociation enthalpies in kJ/mol, ±2 kJ/mol)

OCc1cc(Cl)ccn1 + hydrogen chloride, Cl → OCCl + Clc1ccncc1: ΔH 42.4 kJ/mol
  broken: C-C in OCc1cc(Cl)ccn1 409.6, Cl-H in hydrogen chloride, Cl 431.1
  formed: C-Cl in OCCl 348.1, C-H in Clc1ccncc1 450.2

CNC(=O)C(N)C(C)(C)C + hydrogen peroxide, OO → methanol, CO + CNC(=O)C(N)C(C)(C)O: ΔH -230.7 kJ/mol
  broken: C-C in CNC(=O)C(N)C(C)(C)C 356.7, O-O in hydrogen peroxide, OO 209.5
  formed: C-O in methanol, CO 384.1, C-O in CNC(=O)C(N)C(C)(C)O 412.8

O=CN(CCO)CC(F)(F)F + hydrogen peroxide, OO → O=CN(CO)CCO + OC(F)(F)F: ΔH -280.0 kJ/mol
  broken: C-C in O=CN(CCO)CC(F)(F)F 382.4, O-O in hydrogen peroxide, OO 209.5
  formed: C-O in O=CN(CO)CCO 392.3, C-O in OC(F)(F)F 479.6